**Computed tautomeric equilibria (isolated molecules, 298.15 K, machine-learned potential, ±1.7 kJ/mol)**

| tautomer A | tautomer B | ΔH (A to B) (kJ/mol) | ΔG (A to B) (kJ/mol) | B at equilibrium (%) |
| --- | --- | --- | --- | --- |
| CSc1cc[nH]c(=N)n1 | CSc1ccnc(N)n1 | -62.1 | -61.9 | >99 |
| CSc1ccnc(=N)[nH]1 | CSc1ccnc(N)n1 | -89.2 | -88.5 | >99 |